Computed effects of one substituent (isolated molecules, 298.15 K, ±0.5 kcal/mol):

Bond dissociation enthalpy

| substituent | molecule | product | bond dissociation enthalpy (kcal/mol) |
| --- | --- | --- | --- |
| vinyl | C=COC(C=C)C=C | C=C[O] + C=C[CH]C=C | 40.3 |
| ethynyl | C#CC(C=C)OC=C | C#C[CH]C=C + C=C[O] | 41.3 |
| propynyl | C=COC(C#CC)C=C | C=C[O] + C=C[CH]C#CC | 41.6 |
| cyano | C=COC(C#N)C=C | C=C[O] + C=C[CH]C#N | 42.3 |
| isopropenyl | C=COC(C=C)C(=C)C | C=C[O] + C=C[CH]C(=C)C | 42.7 |
| 4-cyanophenyl | C=COC(C=C)c1ccc(C#N)cc1 | C=C[O] + C=C[CH]c1ccc(C#N)cc1 | 43.1 |
| 4-aminophenyl | C=COC(C=C)c1ccc(N)cc1 | C=C[O] + C=C[CH]c1ccc(N)cc1 | 43.5 |
| 4-chlorophenyl | C=COC(C=C)c1ccc(Cl)cc1 | C=C[O] + C=C[CH]c1ccc(Cl)cc1 | 43.7 |
| 4-(trifluoromethyl)phenyl | C=COC(C=C)c1ccc(C(F)(F)F)cc1 | C=C[O] + C=C[CH]c1ccc(C(F)(F)F)cc1 | 43.7 |
| 4-methoxyphenyl | C=COC(C=C)c1ccc(OC)cc1 | C=C[O] + C=C[CH]c1ccc(OC)cc1 | 43.7 |
| 4-methylphenyl | C=COC(C=C)c1ccc(C)cc1 | C=C[O] + C=C[CH]c1ccc(C)cc1 | 43.8 |
| carboxy | C=COC(C=C)C(=O)O | C=C[O] + C=C[CH]C(=O)O | 43.8 |
| formyl | C=COC(C=C)C=O | C=C[O] + C=C[CH]C=O | 44.6 |
| silyl | C=COC([SiH3])C=C | C=C[O] + C=C[CH][SiH3] | 46.1 |
| dihydroxyboryl | C=COC(C=C)B(O)O | C=C[O] + C=C[CH]B(O)O | 47.5 |
| carbamoyl | C=COC(C=C)C(N)=O | C=C[O] + C=C[CH]C(N)=O | 48.2 |
| dimethylphosphino | C=COC(C=C)P(C)C | C=C[O] + C=C[CH]P(C)C | 48.7 |
| acetamido | C=COC(C=C)NC(C)=O | C=C[O] + C=C[CH]NC(C)=O | 48.9 |
| dimethylamino | C=COC(C=C)N(C)C | C=C[O] + C=C[CH]N(C)C | 49.2 |
| nitro | C=COC(C=C)[N+](=O)[O-] | C=C[O] + C=C[CH][N+](=O)[O-] | 49.7 |
| cyclopropyl | C=COC(C=C)C1CC1 | C=C[O] + C=C[CH]C1CC1 | 49.8 |
| methylsulfonyl | C=COC(C=C)S(C)(=O)=O | C=C[O] + C=C[CH]S(C)(=O)=O | 50.4 |
| H | C=CCOC=C | [CH2]C=C + C=C[O] | 50.5 |
| chloro | C=COC(Cl)C=C | C=C[O] + C=C[CH]Cl | 50.7 |
| difluoromethyl | C=COC(C=C)C(F)F | C=C[O] + C=C[CH]C(F)F | 51.1 |
| chloromethyl | C=COC(C=C)CCl | C=C[O] + C=C[CH]CCl | 51.2 |
| methyl | C=COC(C)C=C | C=C[O] + C=C[CH]C | 51.2 |
| carboxymethyl | C=COC(C=C)CC(=O)O | C=C[O] + C=C[CH]CC(=O)O | 51.3 |
| bromo | C=COC(Br)C=C | C=C[O] + C=C[CH]Br | 51.6 |
| cyanomethyl | C=COC(C=C)CC#N | C=C[O] + C=C[CH]CC#N | 51.7 |
| methoxymethyl | C=COC(C=C)COC | C=C[O] + C=C[CH]COC | 51.8 |
| cyclobutyl | C=COC(C=C)C1CCC1 | C=C[O] + C=C[CH]C1CCC1 | 51.9 |
| benzyl | C=COC(C=C)Cc1ccccc1 | C=C[O] + C=C[CH]Cc1ccccc1 | 52.3 |
| hydroxy | C=COC(O)C=C | C=C[O] + C=C[CH]O | 52.4 |
| propargyl | C#CCC(C=C)OC=C | C#CC[CH]C=C + C=C[O] | 52.4 |
| ethyl | C=COC(C=C)CC | C=C[O] + C=C[CH]CC | 52.4 |
| phenoxy | C=COC(C=C)Oc1ccccc1 | C=C[O] + C=C[CH]Oc1ccccc1 | 52.6 |
| methoxy | C=COC(C=C)OC | C=C[O] + C=C[CH]OC | 52.7 |
| 2-hydroxyethyl | C=COC(C=C)CCO | C=C[O] + C=C[CH]CCO | 53.1 |
| aminomethyl | C=COC(C=C)CN | C=C[O] + C=C[CH]CN | 53.5 |

| substituent | molecule | product | bond dissociation enthalpy (kcal/mol) |
| --- | --- | --- | --- |
| formyl | N#CC(N)(C=O)Cc1ccc(N)cc1 | [C]#N + N[C](C=O)Cc1ccc(N)cc1 | 89.8 |
| carboxy | N#CC(N)(Cc1ccc(N)cc1)C(=O)O | [C]#N + N[C](Cc1ccc(N)cc1)C(=O)O | 95.0 |
| propynyl | CC#CC(N)(C#N)Cc1ccc(N)cc1 | CC#C[C](N)Cc1ccc(N)cc1 + [C]#N | 98.9 |
| methoxymethyl | COCC(N)(C#N)Cc1ccc(N)cc1 | COC[C](N)Cc1ccc(N)cc1 + [C]#N | 112.1 |
| H | N#CC(N)Cc1ccc(N)cc1 | [C]#N + N[CH]Cc1ccc(N)cc1 | 113.1 |
| fluoro | N#CC(N)(F)Cc1ccc(N)cc1 | [C]#N + N[C](F)Cc1ccc(N)cc1 | 113.7 |

Proton affinity

| substituent | molecule | product | proton affinity (kcal/mol) |
| --- | --- | --- | --- |
| nitro | CC(=O)SC[N+](=O)[O-] | CC(=O)[SH+]C[N+](=O)[O-] | 176.9 |
| trifluoromethoxy | CC(=O)SCOC(F)(F)F | CC(=O)[SH+]COC(F)(F)F | 178.7 |
| fluoro | CC(=O)SCF | CC(=O)[SH+]CF | 179.9 |
| chloro | CC(=O)SCCl | CC(=O)[SH+]CCl | 181.3 |
| difluoromethyl | CC(=O)SCC(F)F | CC(=O)[SH+]CC(F)F | 183.9 |
| 4-nitrophenyl | CC(=O)SCc1ccc([N+](=O)[O-])cc1 | CC(=O)[SH+]Cc1ccc([N+](=O)[O-])cc1 | 184.1 |
| hydroxy | CC(=O)SCO | CC(=O)[SH+]CO | 184.2 |
| 4-cyanophenyl | CC(=O)SCc1ccc(C#N)cc1 | CC(=O)[SH+]Cc1ccc(C#N)cc1 | 184.6 |
| ethynyl | C#CCSC(C)=O | C#CC[SH+]C(C)=O | 186.4 |
| 4-pyridyl | CC(=O)SCc1ccncc1 | CC(=O)[SH+]Cc1ccncc1 | 186.5 |
| 4-(trifluoromethyl)phenyl | CC(=O)SCc1ccc(C(F)(F)F)cc1 | CC(=O)[SH+]Cc1ccc(C(F)(F)F)cc1 | 186.8 |
| acetoxy | CC(=O)OCSC(C)=O | CC(=O)OC[SH+]C(C)=O | 187.2 |
| fluoromethyl | CC(=O)SCCF | CC(=O)[SH+]CCF | 187.2 |
| methoxy | COCSC(C)=O | COC[SH+]C(C)=O | 187.7 |
| carboxy | CC(=O)SCC(=O)O | CC(=O)[SH+]CC(=O)O | 188.0 |
| methylthio | CSCSC(C)=O | CSC[SH+]C(C)=O | 188.8 |
| silyl | CC(=O)SC[SiH3] | CC(=O)[SH+]C[SiH3] | 189.0 |
| 4-chlorophenyl | CC(=O)SCc1ccc(Cl)cc1 | CC(=O)[SH+]Cc1ccc(Cl)cc1 | 189.4 |
| 4-fluorophenyl | CC(=O)SCc1ccc(F)cc1 | CC(=O)[SH+]Cc1ccc(F)cc1 | 189.7 |
| ethyl | CCCSC(C)=O | CCC[SH+]C(C)=O | 189.9 |
| phenoxy | CC(=O)SCOc1ccccc1 | CC(=O)[SH+]COc1ccccc1 | 190.0 |
| isopropenyl | C=C(C)CSC(C)=O | C=C(C)C[SH+]C(C)=O | 190.1 |
| propynyl | CC#CCSC(C)=O | CC#CC[SH+]C(C)=O | 190.2 |
| 2-furyl | CC(=O)SCc1ccco1 | CC(=O)[SH+]Cc1ccco1 | 190.5 |
| isopropyl | CC(=O)SCC(C)C | CC(=O)[SH+]CC(C)C | 190.9 |
| 2-thienyl | CC(=O)SCc1cccs1 | CC(=O)[SH+]Cc1cccs1 | 190.9 |
| dihydroxyboryl | CC(=O)SCB(O)O | CC(=O)[SH+]CB(O)O | 191.3 |
| propargyl | C#CCCSC(C)=O | C#CCC[SH+]C(C)=O | 191.4 |
| tert-butyl | CC(=O)SCC(C)(C)C | CC(=O)[SH+]CC(C)(C)C | 191.7 |
| cyclopropyl | CC(=O)SCC1CC1 | CC(=O)[SH+]CC1CC1 | 191.9 |
| phenyl | CC(=O)SCc1ccccc1 | CC(=O)[SH+]Cc1ccccc1 | 192.1 |
| hydroxymethyl | CC(=O)SCCO | CC(=O)[SH+]CCO | 192.1 |
| allyl | C=CCCSC(C)=O | C=CCC[SH+]C(C)=O | 193.2 |
| acetyl | CC(=O)CSC(C)=O | CC(=O)C[SH+]C(C)=O | 193.5 |
| 4-methylphenyl | CC(=O)SCc1ccc(C)cc1 | CC(=O)[SH+]Cc1ccc(C)cc1 | 193.7 |
| methoxymethyl | COCCSC(C)=O | COCC[SH+]C(C)=O | 194.5 |
| 4-methoxyphenyl | COc1ccc(CSC(C)=O)cc1 | COc1ccc(C[SH+]C(C)=O)cc1 | 194.8 |
| trimethylsilyl | CC(=O)SC[Si](C)(C)C | CC(=O)[SH+]C[Si](C)(C)C | 194.9 |
| benzyl | CC(=O)SCCc1ccccc1 | CC(=O)[SH+]CCc1ccccc1 | 196.0 |
| 4-aminophenyl | CC(=O)SCc1ccc(N)cc1 | CC(=O)[SH+]Cc1ccc(N)cc1 | 196.7 |